Geometry of C#C[C@H]1C[C@H]2[C@H](C(C)(C)C)CO[C@@]2(N(C)C)C1, C15H25NO (calculated, isolated molecules, Å, at the energy minimum)

42
C#C[C@H]1C[C@H]2[C@H](C(C)(C)C)CO[C@@]2(N(C)C)C1
C 5.2708 0.5299 0.5781
C 4.1086 0.2143 0.6428
C 2.6975 -0.1498 0.6950
C 1.7345 1.0347 0.5423
C 0.3843 0.3593 0.3078
C -0.6296 1.1513 -0.5359
C -1.9591 1.5084 0.1524
C -2.7051 0.2821 0.6785
C -1.6700 2.4524 1.3189
C -2.8477 2.2339 -0.8592
C -0.7587 0.2977 -1.8062
O 0.4469 -0.4562 -1.8736
C 0.7341 -0.8779 -0.5528
N -0.1201 -2.0241 -0.2345
C 0.1032 -2.5693 1.0928
C 0.0039 -3.0901 -1.2193
C 2.2547 -1.0970 -0.4345
H 6.2946 0.8047 0.5234
H 2.5010 -0.6328 1.6569
H 1.7421 1.7021 1.4032
H 2.0241 1.6116 -0.3383
H -0.0419 0.0649 1.2641
H -0.1640 2.1006 -0.8187
H -3.6452 0.5973 1.1341
H -2.1304 -0.2498 1.4364
H -2.9367 -0.4274 -0.1145
H -1.0456 1.9718 2.0737
H -2.5989 2.7606 1.8012
H -1.1529 3.3496 0.9741
H -3.7762 2.5595 -0.3881
H -3.1093 1.5844 -1.6957
H -2.3433 3.1159 -1.2581
H -1.6185 -0.3739 -1.7522
H -0.8207 0.8849 -2.7191
H -0.6401 -3.3425 1.2816
H -0.0106 -1.8053 1.8580
H 1.0970 -3.0270 1.2087
H 0.9940 -3.5691 -1.2045
H -0.1745 -2.6963 -2.2146
H -0.7416 -3.8529 -0.9994
H 2.5263 -2.1319 -0.2339
H 2.7228 -0.7985 -1.3708

Rotational constants (GHz): 0.659, 0.362, 0.290